Conformers, computed (isolated molecules, atoms numbered as in the SMILES, hydrogens last, ±0.1 kcal/mol)

**C#Cc1ccc(OC)c(/C(=N\c2cnsc2)[N+](=O)[O-])c1[Si](C)(C)C**

conformer  shape                                                                                                 ΔE (kcal/mol)
1          C5-C6-O7-C8 -6°; C6-C9-C10-N11 106°; C10-N11-C12-C13 152°; C9-C10-N17-O18 -23°; C9-C20-Si21-C22 115°  0.00
2          C5-C6-O7-C8 4°; C6-C9-C10-N11 -106°; C10-N11-C12-C13 30°; C9-C10-N17-O18 -158°; C9-C20-Si21-C22 7°    0.18

**CCCBCC(C)=O**

conformer  shape                                                                    ΔE (kcal/mol)
1          C1-C2-C3-B4 68°; C2-C3-B4-C5 -164°; C3-B4-C5-C6 4°; B4-C5-C6-C7 93°      0.00
2          C1-C2-C3-B4 -177°; C2-C3-B4-C5 3°; C3-B4-C5-C6 149°; B4-C5-C6-C7 81°     0.03
3          C1-C2-C3-B4 174°; C2-C3-B4-C5 162°; C3-B4-C5-C6 145°; B4-C5-C6-C7 78°    0.11
4          C1-C2-C3-B4 -179°; C2-C3-B4-C5 87°; C3-B4-C5-C6 -132°; B4-C5-C6-C7 -82°  0.71

**CC/C=C\C=N/C(C)(C)C**

conformer  shape                                                  ΔE (kcal/mol)
1          C1-C2-C3-C4 -115°; C3-C4-C5-N6 -178°; C5-N6-C7-C8 62°  0.00
2          C1-C2-C3-C4 -112°; C3-C4-C5-N6 178°; C5-N6-C7-C8 64°   0.01

**CC/C=C\C=N\C(C)(C)C**

conformer  shape                                                   ΔE (kcal/mol)
1          C1-C2-C3-C4 -116°; C3-C4-C5-N6 179°; C5-N6-C7-C8 59°    0.00
2          C1-C2-C3-C4 -109°; C3-C4-C5-N6 -180°; C5-N6-C7-C8 -60°  0.04
3          C1-C2-C3-C4 -93°; C3-C4-C5-N6 23°; C5-N6-C7-C8 122°     0.90
4          C1-C2-C3-C4 -36°; C3-C4-C5-N6 177°; C5-N6-C7-C8 59°     3.48

**OB(O)[C@@H]1[C@@H]2C=CC=C[C@@H]21**

conformer  shape                                                    ΔE (kcal/mol)
1          H11-O1-B2-O3 -1°; O1-B2-O3-H12 -179°; O1-B2-C4-C5 -115°  0.00
2          H11-O1-B2-O3 179°; O1-B2-O3-H12 -179°; O1-B2-C4-C5 74°   2.50
3          H11-O1-B2-O3 -1°; O1-B2-O3-H12 2°; O1-B2-C4-C5 -55°      6.57

**OB(O)[C@H]1[C@@H]2C=CC=C[C@@H]21**

conformer  shape                                                 ΔE (kcal/mol)
1          H11-O1-B2-O3 0°; O1-B2-O3-H12 180°; O1-B2-C4-C5 -35°  0.00
2          H11-O1-B2-O3 0°; O1-B2-O3-H12 180°; O1-B2-C4-C5 145°  1.64
3          H11-O1-B2-O3 0°; O1-B2-O3-H12 0°; O1-B2-C4-C5 145°    3.00